Calculated electron affinities of radicals (gas phase, 298.15 K, ±1.9 kJ/mol):

radical	anion	electron affinity (kJ/mol)
O=C1NC[C]1C1CO1	O=C1NC[C-]1C1CO1	190.0
O=C1[N]CC1C1CO1	O=C1[N-]CC1C1CO1	283.2